## Computed vibrations (gas phase, harmonic)

### CS(=O)(=O)[C@@H]1CCOCCO1, C6H12O4S

Vibrational wavenumbers, cm⁻¹: 54, 67, 141, 186, 206, 216, 250, 289, 311, 328, 355, 396, 442, 505, 523, 551, 628, 726, 783, 811, 878, 899, 956, 973, 981, 999, 1040, 1065, 1091, 1132, 1167, 1181, 1197, 1214, 1284, 1303, 1326, 1344, 1349, 1360, 1374, 1380, 1401, 1409, 1428, 1457, 1464, 1482, 1487, 1499, 1509, 3008, 3018, 3034, 3049, 3054, 3067, 3098, 3101, 3104, 3121, 3169, 3193
Zero-point energy: 119.2 kcal/mol
Entropy at 298.15 K (vibrations below 60 cm^-1 counted as 60): 430.1 J/(mol K)
Rotational constants (GHz): 1.942, 0.693, 0.609

### CS(=O)(=O)[C@@H]1CCS[C@@H](/N=C/c2nnsn2)[C@@]1(F)C(N)=O, C9H12FN5O3S3

Vibrational wavenumbers, cm⁻¹: 24, 29, 34, 63, 81, 96, 103, 116, 150, 163, 185, 205, 218, 233, 245, 261, 273, 291, 310, 322, 352, 368, 399, 426, 441, 485, 492, 516, 526, 548, 562, 574, 611, 627, 633, 679, 712, 730, 737, 758, 782, 797, 836, 869, 894, 908, 961, 978, 984, 992, 1021, 1046, 1047, 1075, 1087, 1098, 1124, 1164, 1180, 1192, 1208, 1237, 1280, 1286, 1295, 1317, 1321, 1351, 1355, 1368, 1385, 1404, 1409, 1459, 1471, 1472, 1487, 1494, 1625, 1706, 1766, 3008, 3057, 3064, 3072, 3074, 3083, 3120, 3129, 3165, 3178, 3588, 3715
Zero-point energy: 146.6 kcal/mol
Entropy at 298.15 K (vibrations below 60 cm^-1 counted as 60): 614.2 J/(mol K)
Rotational constants (GHz): 0.394, 0.152, 0.141

### CS(=O)(=O)[C@@H]1CCS[C@@H](/N=C\c2nnsn2)[C@@]1(F)C(N)=O, C9H12FN5O3S3

Vibrational wavenumbers, cm⁻¹: 12, 29, 43, 64, 85, 108, 121, 130, 149, 156, 187, 213, 218, 232, 243, 254, 272, 290, 310, 329, 358, 391, 407, 436, 446, 474, 493, 518, 532, 548, 554, 563, 613, 622, 632, 683, 718, 727, 736, 770, 783, 807, 822, 860, 889, 905, 950, 965, 983, 991, 1001, 1020, 1028, 1050, 1083, 1093, 1118, 1161, 1180, 1191, 1214, 1237, 1280, 1306, 1319, 1334, 1345, 1352, 1356, 1369, 1384, 1391, 1418, 1457, 1459, 1469, 1473, 1488, 1623, 1698, 1754, 3057, 3065, 3072, 3084, 3095, 3119, 3129, 3145, 3165, 3176, 3600, 3732
Zero-point energy: 146.8 kcal/mol
Entropy at 298.15 K (vibrations below 60 cm^-1 counted as 60): 609.2 J/(mol K)
Rotational constants (GHz): 0.461, 0.167, 0.146

### CS(=O)(=O)[C@@H]1CCS[C@@]2(OC(=O)c3nccnn3)NCS[C@@H]12, C11H14N4O4S3

Vibrational wavenumbers, cm⁻¹: 20, 26, 35, 57, 78, 80, 101, 144, 157, 161, 176, 192, 206, 224, 232, 247, 269, 294, 314, 335, 342, 363, 385, 385, 440, 470, 480, 507, 514, 536, 552, 604, 636, 713, 716, 721, 735, 757, 772, 775, 808, 828, 845, 870, 894, 897, 900, 955, 970, 980, 985, 1004, 1010, 1016, 1035, 1067, 1070, 1097, 1106, 1122, 1170, 1176, 1177, 1195, 1200, 1218, 1221, 1243, 1256, 1289, 1324, 1342, 1348, 1350, 1362, 1371, 1375, 1391, 1455, 1456, 1470, 1471, 1479, 1490, 1526, 1573, 1591, 1787, 3025, 3057, 3061, 3069, 3074, 3112, 3119, 3120, 3136, 3165, 3185, 3188, 3210, 3536
Zero-point energy: 166.7 kcal/mol
Entropy at 298.15 K (vibrations below 60 cm^-1 counted as 60): 618.9 J/(mol K)
Rotational constants (GHz): 0.483, 0.128, 0.126

### CS(=O)(=O)[C@@H]1CCS[C@@]2(OC(=O)c3nccnn3)NCS[C@H]12, C11H14N4O4S3

Vibrational wavenumbers, cm⁻¹: 21, 36, 52, 76, 90, 94, 110, 129, 160, 164, 185, 216, 219, 234, 246, 263, 285, 292, 331, 346, 352, 362, 374, 381, 429, 459, 488, 507, 529, 541, 567, 618, 638, 683, 702, 713, 746, 758, 769, 782, 795, 836, 849, 890, 895, 896, 916, 932, 968, 977, 984, 1004, 1009, 1021, 1038, 1066, 1070, 1094, 1106, 1132, 1159, 1171, 1179, 1196, 1199, 1221, 1232, 1258, 1291, 1306, 1329, 1338, 1347, 1354, 1360, 1380, 1393, 1394, 1448, 1454, 1461, 1463, 1474, 1484, 1526, 1575, 1594, 1800, 3027, 3045, 3059, 3069, 3076, 3080, 3096, 3125, 3147, 3162, 3188, 3198, 3212, 3536
Zero-point energy: 167.0 kcal/mol
Entropy at 298.15 K (vibrations below 60 cm^-1 counted as 60): 607.9 J/(mol K)
Rotational constants (GHz): 0.317, 0.227, 0.193

### CS(=O)(=O)[C@@H]1CCS[C@]2(OC(=O)c3nccnn3)NCS[C@@H]12, C11H14N4O4S3

Vibrational wavenumbers, cm⁻¹: 22, 29, 33, 37, 78, 80, 111, 129, 138, 146, 176, 193, 213, 230, 251, 257, 282, 301, 321, 332, 361, 374, 378, 388, 434, 465, 471, 505, 509, 535, 556, 580, 637, 690, 716, 723, 744, 765, 769, 777, 786, 829, 841, 879, 890, 895, 927, 938, 967, 978, 982, 1010, 1017, 1031, 1049, 1060, 1068, 1105, 1107, 1123, 1168, 1174, 1178, 1196, 1198, 1207, 1224, 1255, 1271, 1301, 1328, 1344, 1350, 1355, 1368, 1379, 1389, 1392, 1455, 1456, 1464, 1472, 1475, 1490, 1529, 1574, 1590, 1792, 3031, 3053, 3063, 3066, 3086, 3109, 3115, 3121, 3126, 3164, 3186, 3189, 3212, 3543
Zero-point energy: 166.8 kcal/mol
Entropy at 298.15 K (vibrations below 60 cm^-1 counted as 60): 618.5 J/(mol K)
Rotational constants (GHz): 0.349, 0.166, 0.149